Computed conformers (gas phase, atoms numbered as in the SMILES, hydrogens last, machine-learned potential, ±0.4 kJ/mol):

NS(=O)(=O)[C@@]1(CCc2ncn[nH]2)CS[C@@H](CB(O)O)O1

conformer,shape,relative energy (kJ/mol)
1,H21-N1-S2-O3 176°; N1-S2-C5-C6 69°; S2-C5-C6-C7 -180°; C5-C6-C7-C8 73°; C6-C7-C8-N9 61°; hydrogen bond O18-H···O3 1.93 Å,0.00
2,H21-N1-S2-O3 143°; N1-S2-C5-C6 -176°; S2-C5-C6-C7 -61°; C5-C6-C7-C8 -57°; C6-C7-C8-N9 -76°; hydrogen bond N12-H···O4 2.22 Å,14.89
3,H21-N1-S2-O3 -54°; N1-S2-C5-C6 173°; S2-C5-C6-C7 -162°; C5-C6-C7-C8 -69°; C6-C7-C8-N9 107°; hydrogen bond O19-H···O20 1.97 Å,16.54
4,H21-N1-S2-O3 -59°; N1-S2-C5-C6 157°; S2-C5-C6-C7 55°; C5-C6-C7-C8 60°; C6-C7-C8-N9 71°; hydrogen bond N12-H···O3 2.20 Å,17.90
5,H21-N1-S2-O3 46°; N1-S2-C5-C6 165°; S2-C5-C6-C7 -161°; C5-C6-C7-C8 -69°; C6-C7-C8-N9 105°,39.38

NS(=O)(=O)[C@@]1(CCc2ncn[nH]2)CS[C@H](CB(O)O)O1

conformer,shape,relative energy (kJ/mol)
1,H21-N1-S2-O3 -39°; N1-S2-C5-C6 68°; S2-C5-C6-C7 -136°; C5-C6-C7-C8 74°; C6-C7-C8-N9 36°; hydrogen bond N1-H···N9 2.24 Å; hydrogen bond N12-H···O19 2.19 Å,0.00
2,H21-N1-S2-O3 -162°; N1-S2-C5-C6 87°; S2-C5-C6-C7 -55°; C5-C6-C7-C8 -61°; C6-C7-C8-N9 100°; hydrogen bond N1-H···N9 2.09 Å; hydrogen bond O19-H···O20 2.05 Å,5.13
3,H21-N1-S2-O3 -136°; N1-S2-C5-C6 -62°; S2-C5-C6-C7 -167°; C5-C6-C7-C8 -76°; C6-C7-C8-N9 -53°; hydrogen bond N12-H···O18 2.02 Å,7.53
4,H21-N1-S2-O3 58°; N1-S2-C5-C6 158°; S2-C5-C6-C7 54°; C5-C6-C7-C8 169°; C6-C7-C8-N9 -59°; hydrogen bond N1-H···O19 2.29 Å,31.17
5,H21-N1-S2-O3 -56°; N1-S2-C5-C6 152°; S2-C5-C6-C7 62°; C5-C6-C7-C8 -180°; C6-C7-C8-N9 -78°,34.86